Isomers (computed, gas phase, 298.15 K):

**C11H9F2NO2 (±0.7 kcal/mol)**

isomer: ΔH relative to the lowest isomer listed (kcal/mol)
O=[N+]([O-])c1ccc(C2=C[C@H](C(F)F)C2)cc1: 7.5
C=C(/C=C/C(F)F)c1ccc([N+](=O)[O-])cc1: 2.5
C=C(/C=C/c1ccc([N+](=O)[O-])cc1)C(F)F: 1.4
O=[N+]([O-])c1ccc(/C=C/C=C/C(F)F)cc1: 0.0

**C7H14N2O3 (±0.2 kcal/mol)**

O=C(CO)N[C@H]1CC[C@@H](CO)N1: 0.7
O=C(CO)N[C@H]1CC[C@H](CO)N1: 0.0